Reaction enthalpies from bond strengths, computed (gas phase, 298.15 K, bond dissociation enthalpies in kJ/mol, ±2 kJ/mol)

COC(=O)CC(=O)CP(C)C + Cl (hydrogen chloride) -> CP(C)CCl + COC(=O)CC=O
Broken: C-C in COC(=O)CC(=O)CP(C)C 341, Cl-H in Cl (hydrogen chloride) 431
Formed: C-Cl in CP(C)CCl 333, C-H in COC(=O)CC=O 376
ΔH = 772 - 709 = 63 kJ/mol